Calculated conformers (isolated molecules, atoms numbered as in the SMILES, hydrogens last, from a machine-learned potential, ±0.4 kJ/mol):

**CSCCCCCNC(C)=O**

| conformer | shape | relative energy (kJ/mol) |
| --- | --- | --- |
| 1 | C1-S2-C3-C4 78°; S2-C3-C4-C5 -177°; C3-C4-C5-C6 56°; C4-C5-C6-C7 58°; C5-C6-C7-N8 -171° | 0.00 |
| 2 | C1-S2-C3-C4 59°; S2-C3-C4-C5 52°; C3-C4-C5-C6 55°; C4-C5-C6-C7 60°; C5-C6-C7-N8 62° | 0.49 |
| 3 | C1-S2-C3-C4 66°; S2-C3-C4-C5 60°; C3-C4-C5-C6 178°; C4-C5-C6-C7 175°; C5-C6-C7-N8 -65° | 1.59 |
| 4 | C1-S2-C3-C4 177°; S2-C3-C4-C5 63°; C3-C4-C5-C6 176°; C4-C5-C6-C7 178°; C5-C6-C7-N8 -64° | 3.38 |
| 5 | C1-S2-C3-C4 67°; S2-C3-C4-C5 62°; C3-C4-C5-C6 177°; C4-C5-C6-C7 178°; C5-C6-C7-N8 62° | 3.52 |

**c1cnn(CCC[C@H]2CO[C@H]3CCNC[C@H]3C2)c1**

| conformer | shape | relative energy (kJ/mol) |
| --- | --- | --- |
| 1 | N3-N4-C5-C6 -100°; N4-C5-C6-C7 56°; C5-C6-C7-C8 59°; C6-C7-C8-C9 57° | 0.00 |
| 2 | N3-N4-C5-C6 -99°; N4-C5-C6-C7 57°; C5-C6-C7-C8 60°; C6-C7-C8-C9 57° | 0.00 |
| 3 | N3-N4-C5-C6 -116°; N4-C5-C6-C7 70°; C5-C6-C7-C8 -69°; C6-C7-C8-C9 174° | 1.35 |
| 4 | N3-N4-C5-C6 -66°; N4-C5-C6-C7 -62°; C5-C6-C7-C8 174°; C6-C7-C8-C9 63° | 10.33 |
| 5 | N3-N4-C5-C6 -76°; N4-C5-C6-C7 177°; C5-C6-C7-C8 175°; C6-C7-C8-C9 63° | 13.32 |